# Bond dissociation enthalpy by substituent, computed (gas phase, 298.15 K, ±0.5 kcal/mol)

substituent: molecule; product; bond dissociation enthalpy (kcal/mol)
- propynyl: C=CC(F)OC(=O)CC#CC; C=C[CH]F + CC#CCC([O])=O; 78.6
- aminomethyl: C=CC(F)OC(=O)CCN; C=C[CH]F + NCCC([O])=O; 79.1
- 4-pyridyl: C=CC(F)OC(=O)Cc1ccncc1; C=C[CH]F + [O]C(=O)Cc1ccncc1; 79.2
- difluoromethyl: C=CC(F)OC(=O)CC(F)F; C=C[CH]F + [O]C(=O)CC(F)F; 80.7
- H: C=CC(F)OC(C)=O; C=C[CH]F + CC([O])=O; 78.5
- fluoro: C=CC(F)OC(=O)CF; C=C[CH]F + [O]C(=O)CF; 80.4